## Computed bonds broken and formed (gas phase, 298.15 K, bond dissociation enthalpies in kcal/mol, ±0.6 kcal/mol)

C=CC1CCN(Cc2ccccc2)C1 + hydrogen bromide (Br) → C=CBr + c1ccc(CN2CCCC2)cc1
Broken: C-C in C=CC1CCN(Cc2ccccc2)C1 98.3, Br-H in hydrogen bromide (Br) 87.2
Formed: C-Br in C=CBr 79.8, C-H in c1ccc(CN2CCCC2)cc1 97.6
ΔH = 185.5 - 177.4 = 8.1 kcal/mol